# Computed enthalpies of homolysis (gas phase, 298.15 K, machine-learned potential, ±0.5 kcal/mol)

## CC(=O)OCC=CCC(C)C

| bond | radicals formed | enthalpy of homolysis (kcal/mol) |
| --- | --- | --- |
| C-C | [CH2]C=CCOC(C)=O + isopropyl radical, C[CH]C | 74.0 |
| C-O | CC([O])=O + [CH2]C=CCC(C)C | 74.2 |
| C-H | CC(=O)O[CH]C=CCC(C)C + hydrogen atom, [H] | 83.9 |
| C-H | CC(=O)OCC=C[CH]C(C)C + hydrogen atom, [H] | 86.5 |
| C-C | C[CH]CC=CCOC(C)=O + methyl radical, [CH3] | 89.3 |
| C-C | methyl radical, [CH3] + CC(C)CC=CCO[C]=O | 93.5 |
| C-H | C[C](C)CC=CCOC(C)=O + hydrogen atom, [H] | 97.3 |
| C-H | [CH2]C(=O)OCC=CCC(C)C + hydrogen atom, [H] | 98.9 |
| C-O | acetyl radical, C[C]=O + CC(C)CC=CC[O] | 100.4 |
| C-C | [CH2]OC(C)=O + [CH]=CCC(C)C | 100.8 |
| C-H | [CH2]C(C)CC=CCOC(C)=O + hydrogen atom, [H] | 102.1 |
| C-C | [CH]=CCOC(C)=O + [CH2]C(C)C | 102.2 |
| C-H | CC(=O)OCC=[C]CC(C)C + hydrogen atom, [H] | 108.2 |
| C-H | CC(=O)OC[C]=CCC(C)C + hydrogen atom, [H] | 110.1 |

## CC(=O)OCC=CCC1CC1

| bond | radicals formed | enthalpy of homolysis (kcal/mol) |
| --- | --- | --- |
| C-O | CC([O])=O + [CH2]C=CCC1CC1 | 73.9 |
| C-H | CC(=O)OCC=C[CH]C1CC1 + hydrogen atom, [H] | 83.3 |
| C-H | CC(=O)O[CH]C=CCC1CC1 + hydrogen atom, [H] | 83.9 |
| C-C | [CH2]C=CCOC(C)=O + [CH]1CC1 | 84.0 |
| C-C | methyl radical, [CH3] + O=[C]OCC=CCC1CC1 | 93.8 |
| C-H | [CH2]C(=O)OCC=CCC1CC1 + hydrogen atom, [H] | 98.5 |
| C-C | [CH]=CCOC(C)=O + [CH2]C1CC1 | 98.7 |
| C-O | acetyl radical, C[C]=O + [O]CC=CCC1CC1 | 100.1 |
| C-C | [CH2]OC(C)=O + [CH]=CCC1CC1 | 100.4 |
| C-H | CC(=O)OCC=CC[C]1CC1 + hydrogen atom, [H] | 106.6 |
| C-H | CC(=O)OCC=[C]CC1CC1 + hydrogen atom, [H] | 108.3 |
| C-H | CC(=O)OCC=CCC1[CH]C1 + hydrogen atom, [H] | 108.9 |
| C-H | CC(=O)OC[C]=CCC1CC1 + hydrogen atom, [H] | 110.3 |